Deprotonation enthalpies, computed (gas phase, 298.15 K, machine-learned potential, ±3 kJ/mol)

Cc1ccc(CC(=O)OC(=O)CCCl)cc1

| ion formed | atom | deprotonation enthalpy (kJ/mol) |
| --- | --- | --- |
| Cc1ccc([CH-]C(=O)OC(=O)CCCl)cc1 | C | 1421 |

Cc1ccc(CC(=O)OC(=O)CS)cc1

| ion formed | atom | deprotonation enthalpy (kJ/mol) |
| --- | --- | --- |
| Cc1ccc(CC(=O)OC(=O)C[S-])cc1 | S | 1399 |
| Cc1ccc([CH-]C(=O)OC(=O)CS)cc1 | C | 1405 |
| Cc1ccc(CC(=O)OC(=O)[CH-]S)cc1 | C | 1432 |